## Conformers of C[C@H](CCc1ccn[nH]1)C[C@](C)(C[Si](C)(C)C)c1nn[nH]c1Br (computed, isolated molecules, atoms numbered as in the SMILES, hydrogens last, ±0.4 kJ/mol)

conformer	shape	relative energy (kJ/mol)
1	C1-C2-C3-C4 -59°; C2-C3-C4-C5 -153°; C3-C4-C5-C6 -26°; C1-C2-C10-C11 -172°; C2-C10-C11-C12 171°	0.00
2	C1-C2-C3-C4 -60°; C2-C3-C4-C5 -158°; C3-C4-C5-C6 170°; C1-C2-C10-C11 -176°; C2-C10-C11-C12 166°	1.83
3	C1-C2-C3-C4 67°; C2-C3-C4-C5 175°; C3-C4-C5-C6 -88°; C1-C2-C10-C11 -61°; C2-C10-C11-C12 -49°	6.79
4	C1-C2-C3-C4 67°; C2-C3-C4-C5 58°; C3-C4-C5-C6 71°; C1-C2-C10-C11 -60°; C2-C10-C11-C12 -48°	6.90
5	C1-C2-C3-C4 -60°; C2-C3-C4-C5 -179°; C3-C4-C5-C6 -7°; C1-C2-C10-C11 -61°; C2-C10-C11-C12 -50°	8.69